A relaxed molecule, calculated positions (Å). Atoms in the order of the SMILES, hydrogens last

14
C6H6ClN
N -3.30 -1.61 -0.24
C -2.47 -1.48 0.55
C -1.43 -1.33 1.52
C -0.30 -0.66 1.25
C 0.00 -0.03 -0.02
C 1.16 0.61 -0.24
C 1.49 1.25 -1.54
Cl 1.75 3.01 -1.31
H -1.61 -1.77 2.49
H 0.45 -0.58 2.03
H -0.75 -0.09 -0.80
H 1.91 0.68 0.54
H 0.68 1.14 -2.26
H 2.41 0.86 -1.96

Bonds of each atom but hydrogen, with their lengths:
N1: C2 1.15
C2: N1 1.15, C3 1.43
C3: C2 1.43, C4 1.34, H9 1.08
C4: C3 1.34, C5 1.45, H10 1.09
C5: C4 1.45, C6 1.34, H11 1.08
C6: C5 1.34, C7 1.49, H12 1.08
C7: C6 1.49, Cl8 1.79, H13 1.09, H14 1.08
Cl8: C7 1.79

Double bonds: C3=C4, C5=C6
Triple bond: N1#C2

SMILES: N#C/C=C\C=C\CCl